**Calculated enthalpies of homolysis of CC#CC1C=CCC=C1 (gas phase, 298.15 K, ±2 kJ/mol)**

bond: radicals formed | enthalpy of homolysis (kJ/mol)
C-C: methyl radical, [CH3] + [C]#CC1C=CCC=C1 | 523.8
C-C: [C]#CC + [CH]1C=CCC=C1 | 408.7
C-H: [CH2]C#CC1C=CCC=C1 + hydrogen atom, [H] | 380.0
C-H: CC#C[C]1C=CCC=C1 + hydrogen atom, [H] | 280.8
C-H: CC#CC1[C]=CCC=C1 + hydrogen atom, [H] | 464.1
C-H: CC#CC1C=[C]CC=C1 + hydrogen atom, [H] | 458.9
C-H: CC#CC1C=C[CH]C=C1 + hydrogen atom, [H] | 319.8